Calculated enthalpies of homolysis (isolated molecules, 298.15 K, some bonds left out, machine-learned potential, ±2 kJ/mol)

CC(=O)NCC(=O)N(C)CC(N)=O

bond: radicals formed | enthalpy of homolysis (kJ/mol)
C-C: [CH2]N(C)C(=O)CNC(C)=O + N[C]=O | 339.9
C-C: [CH2]NC(C)=O + CN([C]=O)CC(N)=O | 347.0
C-H: CC(=O)N[CH]C(=O)N(C)CC(N)=O + [H] | 362.9
C-N: C[N]C(=O)CNC(C)=O + [CH2]C(N)=O | 374.3
C-C: [CH3] + CN(CC(N)=O)C(=O)CN[C]=O | 374.8
C-N: CC(=O)NCC(=O)[N]CC(N)=O + [CH3] | 375.1
C-H: CC(=O)NCC(=O)N(C)[CH]C(N)=O + [H] | 379.4
C-N: CC(=O)NC[C]=O + C[N]CC(N)=O | 390.6
C-N: CC([NH])=O + [CH2]C(=O)N(C)CC(N)=O | 392.7
C-H: [CH2]N(CC(N)=O)C(=O)CNC(C)=O + [H] | 393.7
C-N: C[C]=O + CN(CC(N)=O)C(=O)C[NH] | 409.3
C-H: [CH2]C(=O)NCC(=O)N(C)CC(N)=O + [H] | 413.0
C-N: CC(=O)NCC(=O)N(C)C[C]=O + [NH2] | 422.8
N-H: CC(=O)[N]CC(=O)N(C)CC(N)=O + [H] | 456.5
N-H: CC(=O)NCC(=O)N(C)CC([NH])=O + [H] | 478.1

CC(=O)NCC(=O)N(C)CC=O

C-C: [CH2]N(C)C(=O)CNC(C)=O + [CH]=O | 315.5
C-C: [CH2]NC(C)=O + CN([C]=O)CC=O | 345.3
C-N: C[N]C(=O)CNC(C)=O + [CH2]C=O | 350.2
C-H: CC(=O)N[CH]C(=O)N(C)CC=O + [H] | 354.9
C-C: [CH3] + CN(CC=O)C(=O)CN[C]=O | 373.1
C-H: CC(=O)NCC(=O)N(C)C[C]=O + [H] | 375.1
C-N: CC(=O)NCC(=O)[N]CC=O + [CH3] | 381.4
C-H: [CH2]N(CC=O)C(=O)CNC(C)=O + [H] | 393.9
C-N: CC([NH])=O + [CH2]C(=O)N(C)CC=O | 395.7
C-N: CC(=O)NC[C]=O + C[N]CC=O | 396.3
C-N: C[C]=O + CN(CC=O)C(=O)C[NH] | 409.2
C-H: [CH2]C(=O)NCC(=O)N(C)CC=O + [H] | 412.0
N-H: CC(=O)[N]CC(=O)N(C)CC=O + [H] | 465.6

CC(=O)NCC(=O)N(C)CCc1ccccc1

C-C: [CH2]N(C)C(=O)CNC(C)=O + [CH2]c1ccccc1 | 301.0
C-C: [CH2]NC(C)=O + CN([C]=O)CCc1ccccc1 | 342.7
C-H: CC(=O)N[CH]C(=O)N(C)CCc1ccccc1 + [H] | 355.4
C-C: [CH3] + CN(CCc1ccccc1)C(=O)CN[C]=O | 372.1
C-H: CC(=O)NCC(=O)N(C)C[CH]c1ccccc1 + [H] | 378.2
C-N: CC(=O)NCC(=O)[N]CCc1ccccc1 + [CH3] | 384.5
C-N: C[N]C(=O)CNC(C)=O + [CH2]Cc1ccccc1 | 391.6
C-H: [CH2]N(CCc1ccccc1)C(=O)CNC(C)=O + [H] | 393.2
C-H: CC(=O)NCC(=O)N(C)[CH]Cc1ccccc1 + [H] | 396.7
C-N: CC([NH])=O + [CH2]C(=O)N(C)CCc1ccccc1 | 397.8
C-N: CC(=O)NC[C]=O + C[N]CCc1ccccc1 | 400.8
C-N: C[C]=O + CN(CCc1ccccc1)C(=O)C[NH] | 409.7
C-H: [CH2]C(=O)NCC(=O)N(C)CCc1ccccc1 + [H] | 416.1
C-C: [CH2]CN(C)C(=O)CNC(C)=O + [c]1ccccc1 | 440.4
C-H: CC(=O)NCC(=O)N(C)CCc1[c]cccc1 + [H] | 469.4
C-H: CC(=O)NCC(=O)N(C)CCc1c[c]ccc1 + [H] | 470.8
C-H: CC(=O)NCC(=O)N(C)CCc1cc[c]cc1 + [H] | 472.8

CC(=O)NCC(=O)N(C)CCl

C-Cl: [CH2]N(C)C(=O)CNC(C)=O + [Cl] | 324.8
C-C: [CH2]NC(C)=O + CN([C]=O)CCl | 342.1
C-H: CC(=O)N[CH]C(=O)N(C)CCl + [H] | 352.3
C-C: [CH3] + CN(CCl)C(=O)CN[C]=O | 373.9
C-N: C[N]C(=O)CNC(C)=O + [CH2]Cl | 379.0
C-N: CC(=O)NCC(=O)[N]CCl + [CH3] | 390.0
C-N: CC([NH])=O + [CH2]C(=O)N(C)CCl | 392.1
C-N: CC(=O)NC[C]=O + C[N]CCl | 396.3
C-H: [CH2]N(CCl)C(=O)CNC(C)=O + [H] | 398.5
C-H: CC(=O)NCC(=O)N(C)[CH]Cl + [H] | 400.7
C-N: C[C]=O + CN(CCl)C(=O)C[NH] | 408.0
C-H: [CH2]C(=O)NCC(=O)N(C)CCl + [H] | 412.1
N-H: CC(=O)[N]CC(=O)N(C)CCl + [H] | 459.2

CC(=O)NCC(=O)N(C)CF

C-C: [CH2]NC(C)=O + CN([C]=O)CF | 339.6
C-H: CC(=O)N[CH]C(=O)N(C)CF + [H] | 353.9
C-C: [CH3] + CN(CF)C(=O)CN[C]=O | 373.8
C-N: CC(=O)NCC(=O)[N]CF + [CH3] | 385.8
C-N: CC([NH])=O + [CH2]C(=O)N(C)CF | 392.0
C-N: CC(=O)NC[C]=O + C[N]CF | 395.9
C-H: [CH2]N(CF)C(=O)CNC(C)=O + [H] | 401.1
C-N: C[N]C(=O)CNC(C)=O + [CH2]F | 402.7
C-N: C[C]=O + CN(CF)C(=O)C[NH] | 408.0
C-H: [CH2]C(=O)NCC(=O)N(C)CF + [H] | 412.1
C-H: CC(=O)NCC(=O)N(C)[CH]F + [H] | 415.4
C-F: [CH2]N(C)C(=O)CNC(C)=O + [F] | 452.4
N-H: CC(=O)[N]CC(=O)N(C)CF + [H] | 459.2

CC(=O)NCC(=O)N(C)CN

C-N: [CH2]N(C)C(=O)CNC(C)=O + [NH2] | 340.4
C-C: [CH2]NC(C)=O + CN([C]=O)CN | 340.9
C-H: CC(=O)N[CH]C(=O)N(C)CN + [H] | 354.1
C-N: C[N]C(=O)CNC(C)=O + [CH2]N | 364.8
C-C: [CH3] + CN(CN)C(=O)CN[C]=O | 373.0
C-N: CC(=O)NCC(=O)[N]CN + [CH3] | 378.5
C-H: CC(=O)NCC(=O)N(C)[CH]N + [H] | 380.0
C-N: CC(=O)NC[C]=O + C[N]CN | 393.8
C-H: [CH2]N(CN)C(=O)CNC(C)=O + [H] | 394.0
C-N: CC([NH])=O + [CH2]C(=O)N(C)CN | 396.5
C-N: C[C]=O + CN(CN)C(=O)C[NH] | 409.7
C-H: [CH2]C(=O)NCC(=O)N(C)CN + [H] | 413.9
N-H: CC(=O)NCC(=O)N(C)C[NH] + [H] | 425.1
N-H: CC(=O)[N]CC(=O)N(C)CN + [H] | 458.2

CC(=O)NCC(=O)N(C)CS

C-S: [CH2]N(C)C(=O)CNC(C)=O + [SH] | 285.7
C-C: [CH2]NC(C)=O + CN([C]=O)CS | 343.6
C-H: CC(=O)N[CH]C(=O)N(C)CS + [H] | 353.4
C-N: C[N]C(=O)CNC(C)=O + [CH2]S | 360.4
S-H: CC(=O)NCC(=O)N(C)C[S] + [H] | 369.5
C-C: [CH3] + CN(CS)C(=O)CN[C]=O | 373.4
C-N: CC(=O)NCC(=O)[N]CS + [CH3] | 380.1
C-H: CC(=O)NCC(=O)N(C)[CH]S + [H] | 391.5
C-H: [CH2]N(CS)C(=O)CNC(C)=O + [H] | 393.4
C-N: CC([NH])=O + [CH2]C(=O)N(C)CS | 393.9
C-N: CC(=O)NC[C]=O + C[N]CS | 397.1
C-N: C[C]=O + CN(CS)C(=O)C[NH] | 408.8
C-H: [CH2]C(=O)NCC(=O)N(C)CS + [H] | 411.8
N-H: CC(=O)[N]CC(=O)N(C)CS + [H] | 457.6

CC(=O)NCC(=O)N(C)CS(C)(=O)=O

C-S: [CH2]N(C)C(=O)CNC(C)=O + C[S](=O)=O | 269.7
C-S: CC(=O)NCC(=O)N(C)C[S](=O)=O + [CH3] | 298.9
C-C: [CH2]NC(C)=O + CN([C]=O)CS(C)(=O)=O | 344.6
C-H: CC(=O)N[CH]C(=O)N(C)CS(C)(=O)=O + [H] | 350.7
C-C: [CH3] + CN(CS(C)(=O)=O)C(=O)CN[C]=O | 374.5
C-N: CC(=O)NCC(=O)[N]CS(C)(=O)=O + [CH3] | 386.9
C-N: CC([NH])=O + [CH2]C(=O)N(C)CS(C)(=O)=O | 391.1
C-N: C[N]C(=O)CNC(C)=O + [CH2]S(C)(=O)=O | 394.1
C-N: CC(=O)NC[C]=O + C[N]CS(C)(=O)=O | 396.3
C-H: [CH2]N(CS(C)(=O)=O)C(=O)CNC(C)=O + [H] | 398.2
C-H: CC(=O)NCC(=O)N(C)[CH]S(C)(=O)=O + [H] | 402.3
C-N: C[C]=O + CN(CS(C)(=O)=O)C(=O)C[NH] | 408.4
C-H: [CH2]C(=O)NCC(=O)N(C)CS(C)(=O)=O + [H] | 412.6
C-H: [CH2]S(=O)(=O)CN(C)C(=O)CNC(C)=O + [H] | 436.4
N-H: CC(=O)[N]CC(=O)N(C)CS(C)(=O)=O + [H] | 453.5